Geometry and vibrations (calculated, gas phase, Å, at the energy minimum)

CCCCCC[N+](=O)[O-], C6H13NO2

Vibrational wavenumbers, cm⁻¹: 28, 49, 59, 109, 133, 141, 242, 249, 327, 367, 457, 498, 629, 695, 738, 774, 850, 896, 911, 916, 988, 1037, 1051, 1087, 1092, 1151, 1168, 1230, 1248, 1286, 1304, 1339, 1343, 1354, 1375, 1400, 1416, 1418, 1425, 1483, 1487, 1491, 1497, 1508, 1508, 1518, 1614, 3011, 3021, 3030, 3036, 3042, 3050, 3062, 3076, 3096, 3106, 3109, 3117, 3169
Zero-point energy: 507.3 kJ/mol
Entropy at 298.15 K (vibrations below 60 cm^-1 counted as 60): 430.2 J/(mol K)
Rotational constants (GHz): 3.721, 0.582, 0.562

22
C6H13NO2
C -2.1597 0.7168 -2.6768
N 2.5395 0.2076 2.1064
H 1.0985 0.5136 -0.0748
C -0.8348 0.3271 -2.0382
O 2.2594 1.3081 2.5558
C -0.9572 0.1109 -0.5368
C 0.2211 -0.4840 1.6186
H -1.6990 -0.6701 -0.3436
H -0.4962 -1.2834 1.8145
H -0.4547 -0.5861 -2.5025
C 1.5242 -0.8764 2.2872
H -0.0900 1.1031 -2.2288
H -2.5401 1.6425 -2.2444
H -1.3408 1.0230 -0.0701
H 0.7509 -1.1824 -0.3446
C 0.3618 -0.2710 0.1181
H 1.9668 -1.7671 1.8534
H 1.4101 -0.9899 3.3622
H -2.0591 0.8660 -3.7506
H -2.9106 -0.0569 -2.5151
O 3.5714 -0.0699 1.5155
H -0.1618 0.4188 2.0946

CCc1ccc2cccnc2c1, C11H11N

Vibrational wavenumbers, cm⁻¹: 46, 89, 183, 192, 208, 294, 337, 406, 416, 472, 488, 534, 558, 619, 676, 714, 780, 781, 795, 801, 848, 905, 913, 961, 968, 978, 993, 997, 1049, 1082, 1096, 1139, 1162, 1185, 1222, 1267, 1274, 1296, 1350, 1362, 1394, 1413, 1420, 1474, 1488, 1495, 1505, 1514, 1543, 1612, 1644, 1675, 3038, 3040, 3086, 3118, 3121, 3161, 3166, 3178, 3184, 3187, 3208
Zero-point energy: 503.0 kJ/mol
Entropy at 298.15 K (vibrations below 60 cm^-1 counted as 60): 405.2 J/(mol K)
Rotational constants (GHz): 2.486, 0.594, 0.501

23
C11H11N
N -0.6219 1.5851 -2.0052
C 2.4859 -0.5946 1.0841
C -2.9251 0.8850 -2.1609
H -3.8833 1.0397 -2.6347
C 2.5228 -0.0104 2.4953
H 2.7666 -1.6492 1.1202
C -2.7439 -0.0842 -1.2116
H 1.7949 -0.5034 3.1392
C -1.4684 -0.2403 -0.6261
H 2.2831 1.0520 2.4749
H 3.2211 -0.0898 0.4571
H 1.6354 1.1516 -0.8543
H 3.5084 -0.1321 2.9424
C 1.1256 -0.4654 0.4573
H 0.2863 -2.0709 1.6377
H -3.5562 -0.7301 -0.9043
H -1.9551 2.4687 -3.2692
C -0.4310 0.6213 -1.0591
C -1.8255 1.6961 -2.5207
H -1.9745 -1.8773 0.6890
C -1.1833 -1.2153 0.3612
C 0.8620 0.4838 -0.4984
C 0.0763 -1.3204 0.8859

NC(=O)N1C[C@H]2CC[C@@]23C[C@@H](CCO)C[C@@H]3C1, C13H22N2O2

Vibrational wavenumbers, cm⁻¹: 26, 53, 55, 93, 129, 149, 169, 197, 224, 249, 256, 276, 282, 310, 352, 380, 401, 425, 453, 500, 532, 538, 550, 558, 573, 604, 632, 654, 735, 760, 779, 786, 841, 864, 872, 910, 934, 942, 954, 971, 981, 1006, 1018, 1029, 1045, 1063, 1091, 1103, 1109, 1120, 1136, 1150, 1161, 1168, 1184, 1194, 1204, 1219, 1225, 1239, 1244, 1253, 1258, 1264, 1278, 1300, 1313, 1324, 1334, 1349, 1355, 1364, 1368, 1381, 1399, 1452, 1455, 1466, 1478, 1487, 1503, 1509, 1514, 1521, 1529, 1530, 1532, 1633, 1743, 2953, 2984, 3001, 3006, 3019, 3022, 3035, 3045, 3047, 3061, 3070, 3075, 3082, 3084, 3094, 3102, 3125, 3137, 3140, 3581, 3697, 3860
Zero-point energy: 913.7 kJ/mol
Entropy at 298.15 K (vibrations below 60 cm^-1 counted as 60): 525.8 J/(mol K)
Rotational constants (GHz): 0.829, 0.260, 0.233

39
C13H22N2O2
C 3.6465 0.5144 -1.7132
H -4.0237 -3.7726 -0.6977
H 5.2000 1.2939 -0.8273
O 4.3060 1.5735 -1.0276
H 1.4145 -0.8159 -0.2613
H -0.6846 -2.3601 0.5933
H -0.1898 1.8123 -2.2154
H 4.1685 0.2771 -2.6441
N -2.3755 -1.1594 0.0573
H 1.9215 2.1654 -0.2922
C -0.8623 -0.5129 1.7322
C -0.7940 0.5617 -0.5113
O -4.2358 -1.4481 -1.2292
H 3.6308 -0.3876 -1.0940
H 1.7277 0.1578 -2.5614
H -0.4085 -0.0067 3.8928
C 1.4280 1.3257 -0.7793
H -0.3193 2.6784 -0.6807
H -2.0277 -2.3531 1.7574
C 0.1124 1.2941 2.0751
H -2.8011 0.3162 -1.3309
C -3.3788 -1.9062 -0.4896
H -0.7479 1.9281 2.2880
C 0.0306 -0.0435 2.8989
C -0.0492 1.7257 -1.1377
C -2.2760 0.2610 -0.3820
C -1.4487 -1.7363 1.0704
C 2.2343 0.9632 -2.0197
H -0.4517 -0.3069 -1.0923
H 2.2797 1.8245 -2.6895
H 1.0312 1.8735 2.1368
H -2.7912 0.9236 0.3175
N -3.3994 -3.2444 -0.1124
H 1.0021 -0.5328 2.9339
C -0.0674 0.3828 0.8103
H 2.1415 0.2041 0.9871
H -2.5185 -3.6963 0.0587
C 1.3396 0.1475 0.2517
H -1.7638 0.0786 1.9276

NC(=O)N1C[C@@H]2CC[C@]23C[C@H](CCO)C[C@@H]3C1, C13H22N2O2

Vibrational wavenumbers, cm⁻¹: 68, 81, 90, 114, 142, 176, 189, 205, 242, 257, 267, 309, 341, 350, 375, 420, 422, 430, 480, 498, 502, 511, 542, 557, 578, 598, 629, 687, 734, 786, 801, 816, 835, 863, 884, 905, 910, 928, 943, 959, 973, 994, 1006, 1016, 1046, 1058, 1083, 1099, 1117, 1123, 1130, 1143, 1154, 1175, 1188, 1199, 1219, 1224, 1235, 1246, 1254, 1265, 1272, 1278, 1301, 1312, 1321, 1324, 1335, 1351, 1369, 1373, 1384, 1393, 1402, 1416, 1428, 1443, 1478, 1483, 1485, 1497, 1501, 1506, 1512, 1521, 1525, 1632, 1712, 2994, 3004, 3016, 3021, 3027, 3039, 3052, 3053, 3054, 3056, 3059, 3072, 3072, 3084, 3106, 3112, 3114, 3133, 3141, 3596, 3710, 3718
Zero-point energy: 916.1 kJ/mol
Entropy at 298.15 K (vibrations below 60 cm^-1 counted as 60): 505.3 J/(mol K)
Rotational constants (GHz): 0.611, 0.497, 0.353

39
C13H22N2O2
O 1.6430 0.4449 2.5357
H 0.4137 -0.9358 3.4643
H -0.6641 1.8487 2.8541
N 1.2998 -0.9364 -1.1648
C -0.7696 0.7608 2.8454
O 2.3284 -1.6867 0.7306
N 3.3526 -0.0887 -0.5084
H 1.5690 1.0827 -1.6466
H 0.7237 0.5455 4.3524
H -0.1246 -1.5322 1.4900
C 0.1880 -1.8828 -1.0038
H 3.5618 0.1749 -1.4538
H 1.9191 -0.3606 2.0804
H -0.7821 2.5056 -2.0930
H -0.8223 2.0770 0.2150
H -1.8623 -1.7787 1.5714
C -0.5688 1.0172 0.2714
C -0.3608 0.3571 -2.2529
H -0.7390 -0.4267 -2.9159
H -2.8694 1.6334 -0.9729
H -2.9319 0.3016 -2.1567
H -1.5418 0.5191 3.5824
H 0.5480 -2.6837 -0.3650
H 0.5121 0.9387 0.3833
H -1.9498 -1.8014 -0.7923
H -2.3142 0.5644 1.3909
C -1.0821 -1.1636 1.1224
C -1.2467 0.3244 1.4580
H 4.1465 -0.2496 0.0856
H -1.4883 1.8131 -3.5721
C -2.2752 0.9708 -1.6000
H -0.0243 -2.3044 -1.9876
C 2.3202 -0.9670 -0.2690
C 1.1322 0.1924 -2.0998
C 0.5257 0.1452 3.3556
C -1.1031 0.2110 -0.9238
H 1.6384 -0.0022 -3.0508
C -1.2102 1.6103 -2.5407
C -1.0916 -1.2381 -0.4190

CC(=O)O[C@H](C)COC(F)(F)F, C6H9F3O3

Vibrational wavenumbers, cm⁻¹: 12, 36, 46, 80, 101, 146, 157, 201, 225, 242, 320, 410, 437, 443, 444, 560, 610, 626, 634, 650, 717, 848, 892, 916, 960, 988, 1035, 1054, 1074, 1119, 1160, 1191, 1198, 1265, 1284, 1288, 1323, 1374, 1400, 1414, 1423, 1442, 1480, 1487, 1495, 1511, 1524, 1797, 3058, 3067, 3067, 3085, 3137, 3140, 3143, 3155, 3184
Zero-point energy: 413.2 kJ/mol
Entropy at 298.15 K (vibrations below 60 cm^-1 counted as 60): 473.3 J/(mol K)
Rotational constants (GHz): 1.485, 0.506, 0.452

21
C6H9F3O3
H -0.0277 3.3544 1.6146
H 2.2768 -0.6004 -1.7957
H -1.5490 2.5223 1.3330
H -0.3294 -1.3793 0.8229
C 1.0960 -0.0565 -0.0928
F -2.4715 -2.0916 -0.1628
H 2.4103 1.0997 -1.3271
O 0.3738 1.1194 0.3119
H 0.9580 0.5203 -2.1559
H 1.8540 -0.2709 0.6605
C 1.7237 0.2632 -1.4292
H 0.7472 -2.1469 -0.3688
C 0.1717 -1.2514 -0.1336
C 0.1157 1.2343 1.6302
F -2.5484 -1.6328 -2.2665
F -1.2287 -3.1731 -1.5363
H -0.8551 2.5568 2.9750
C -1.7402 -1.9628 -1.2759
C -0.6313 2.5009 1.9163
O -0.7987 -1.0221 -1.1677
O 0.4527 0.4165 2.4479

CN(C)COC(=O)c1cccc(Cl)c1, C10H12ClNO2

Vibrational wavenumbers, cm⁻¹: 24, 40, 70, 88, 132, 150, 200, 230, 242, 263, 264, 326, 343, 399, 407, 433, 466, 490, 504, 616, 668, 687, 749, 764, 826, 849, 865, 878, 924, 947, 1006, 1016, 1057, 1077, 1090, 1102, 1111, 1126, 1148, 1180, 1192, 1260, 1277, 1315, 1332, 1359, 1380, 1415, 1448, 1451, 1470, 1487, 1501, 1509, 1512, 1514, 1531, 1623, 1643, 1772, 2978, 2989, 3084, 3087, 3103, 3127, 3141, 3175, 3197, 3214, 3220, 3231
Zero-point energy: 546.1 kJ/mol
Entropy at 298.15 K (vibrations below 60 cm^-1 counted as 60): 488.9 J/(mol K)
Rotational constants (GHz): 1.027, 0.321, 0.263

26
C10H12ClNO2
C 3.0924 0.7368 2.2200
H -3.6317 -0.5124 -1.1430
H -1.3549 0.7427 -3.6765
H -0.0892 -0.4471 -3.3258
H -3.4028 0.7175 -2.3908
H 3.2107 -0.3101 0.3365
C 0.6813 -0.8641 -0.1726
H -0.7222 0.1541 1.9534
Cl -0.1721 1.5732 4.3544
C 1.1987 -0.1472 1.0283
H 2.6397 1.7341 4.0787
H -2.0680 -2.2187 -0.9049
H -0.3773 0.8973 -2.2085
O -0.6523 -0.9892 -0.1485
H -2.5272 0.8466 -0.8554
C -0.8599 0.1812 -2.8863
C 2.5726 0.0612 1.1246
C -2.9021 0.1464 -1.6113
C 0.8814 0.9891 3.1108
O 1.3937 -1.2740 -1.0569
N -1.8435 -0.6483 -2.2101
C -1.2842 -1.5983 -1.3292
C 2.2489 1.2070 3.2210
H -0.5310 -2.1938 -1.8339
C 0.3417 0.3158 2.0252
H 4.1572 0.9004 2.3007